Relaxed molecules, calculated positions (Å). Atoms in no particular order

H1: at (0.381, 1.293, -1.064)
H2: at (-3.893, 1.427, 1.909)
H3: at (-2.204, -0.495, 0.446)
H4: at (0.243, 2.076, 1.255)
H5: at (-1.985, 1.261, 0.308)
H6: at (-1.753, 2.378, 2.774)
H7: at (2.842, -2.087, -1.961)
C8: at (1.110, 0.217, 0.659)
C9: at (-0.940, 0.485, 2.062)
H10: at (-0.795, -0.508, 2.493)
C11: at (-1.888, 1.311, 2.959)
H12: at (2.018, -1.055, 2.124)
H13: at (1.025, 1.191, 2.559)
C14: at (2.354, -1.469, -1.221)
H15: at (3.120, -2.525, 0.482)
S16: at (1.335, -0.100, -3.349)
H17: at (0.088, -2.095, -3.514)
C18: at (0.957, 0.449, -0.706)
H19: at (-0.941, -0.676, -3.130)
O20: at (2.433, -0.687, -4.059)
C21: at (1.888, -0.869, 1.066)
C22: at (1.573, -0.394, -1.626)
O23: at (1.003, 1.283, -3.527)
C24: at (-0.110, -1.048, -3.723)
H25: at (-1.868, 1.129, 4.030)
C26: at (2.509, -1.701, 0.141)
H27: at (-3.468, -0.155, 2.587)
H28: at (-0.298, -0.897, -4.784)
C29: at (-3.071, 0.753, 2.138)
C30: at (0.403, 1.078, 1.669)
C31: at (-2.069, 0.427, 1.007)

Bonds of each atom but hydrogen, with their lengths:
C8: C18 1.393, C21 1.397, C30 1.504
C9: H10 1.092, C11 1.545, C30 1.520, C31 1.546
C11: H6 1.091, C9 1.545, H25 1.087, C29 1.544
C14: H7 1.081, C22 1.389, C26 1.390
S16: O20 1.433, C22 1.764, O23 1.433, C24 1.768
C18: H1 1.083, C8 1.393, C22 1.392
O20: S16 1.433
C21: C8 1.397, H12 1.082, C26 1.390
C22: C14 1.389, S16 1.764, C18 1.392
O23: S16 1.433
C24: S16 1.768, H17 1.086, H19 1.087, H28 1.088
C26: C14 1.390, H15 1.081, C21 1.390
C29: H2 1.087, C11 1.544, H27 1.088, C31 1.546
C30: H4 1.092, C8 1.504, C9 1.520, H13 1.092
C31: H3 1.088, H5 1.091, C9 1.546, C29 1.546

Double bonds: S16=O20, S16=O23
Aromatic bonds: C8:C18, C8:C21, C14:C22, C14:C26, C18:C22, C21:C26

SMILES: CS(=O)(=O)c1cccc(CC2CCC2)c1

Atoms in the order of the SMILES: C24, S16, O23, O20, C22, C14, C26, C21, C8, C30, C9, C11, C29, C31, C18


C1: at (0.201, 0.785, 2.764)
C2: at (-1.461, -1.134, 1.020)
C3: at (-0.866, -2.322, -0.988)
H4: at (0.491, -2.787, -3.242)
H5: at (-2.196, -0.589, 1.599)
H6: at (-2.803, -1.496, -0.623)
H7: at (1.770, -2.106, 1.119)
C8: at (-0.420, 4.015, -0.947)
H9: at (0.419, 3.345, 1.867)
C10: at (-0.351, -3.441, -3.004)
C11: at (1.222, 1.386, 1.782)
H12: at (0.619, 0.376, -0.951)
H13: at (-0.793, 4.780, -0.267)
H14: at (-0.500, -0.999, 3.651)
C15: at (0.204, -0.719, 2.870)
H16: at (1.721, 3.106, 0.652)
H17: at (0.598, 4.267, -1.248)
C18: at (0.759, -1.985, 0.754)
O19: at (-1.299, -2.774, -2.194)
H20: at (1.406, 1.837, -1.591)
C21: at (-1.810, -1.634, -0.222)
H22: at (1.206, -1.047, 3.147)
C23: at (0.424, -2.499, -0.499)
O24: at (2.264, 0.799, 1.587)
C25: at (-0.171, -1.310, 1.531)
H26: at (-0.146, 1.279, -2.257)
H27: at (1.173, -3.021, -1.073)
O28: at (-0.535, 1.517, 3.384)
H29: at (0.019, -4.345, -2.517)
C30: at (0.842, 2.669, 1.124)
H31: at (-1.059, 4.007, -1.829)
H32: at (-0.871, -3.709, -3.917)
P33: at (-0.506, 2.371, -0.134)
C34: at (0.447, 1.378, -1.346)

Bonds of each atom but hydrogen, with their lengths:
C1: C11 1.539, C15 1.508, O28 1.209
C2: H5 1.083, C21 1.384, C25 1.399
C3: O19 1.359, C21 1.397, C23 1.391
C8: H13 1.089, H17 1.091, H31 1.089, P33 1.836
C10: H4 1.092, O19 1.414, H29 1.091, H32 1.084
C11: C1 1.539, O24 1.212, C30 1.491
C15: C1 1.508, H14 1.088, H22 1.090, C25 1.511
C18: H7 1.082, C23 1.395, C25 1.387
O19: C3 1.359, C10 1.414
C21: C2 1.384, C3 1.397, H6 1.080
C23: C3 1.391, C18 1.395, H27 1.078
O24: C11 1.212
C25: C2 1.399, C15 1.511, C18 1.387
O28: C1 1.209
C30: H9 1.090, C11 1.491, H16 1.089, P33 1.868
P33: C8 1.836, C30 1.868, C34 1.834
C34: H12 1.091, H20 1.091, H26 1.091, P33 1.834

Double bonds: C1=O28, C11=O24
Aromatic bonds: C2:C21, C2:C25, C3:C21, C3:C23, C18:C23, C18:C25

SMILES: COc1ccc(CC(=O)C(=O)CP(C)C)cc1

Atoms in the order of the SMILES: C10, O19, C3, C21, C2, C25, C15, C1, O28, C11, O24, C30, P33, C8, C34, C18, C23


C1: at (0.158, -1.487, -0.651)
C2: at (-1.164, -0.075, 0.871)
S3: at (-2.000, -1.282, 1.629)
F4: at (-0.016, 4.048, -0.052)
C5: at (-0.214, 3.140, 0.885)
H6: at (-0.207, -0.857, -2.689)
H7: at (0.140, 0.637, -0.475)
H8: at (0.916, -2.216, 1.231)
N9: at (-0.269, -0.204, -0.101)
H10: at (2.144, -1.463, 0.195)
N11: at (-1.365, 1.232, 1.340)
H12: at (0.912, -2.214, -2.526)
F13: at (0.950, 2.580, 1.192)
H14: at (1.451, -0.586, -2.129)
H15: at (-2.322, 1.355, 1.646)
C16: at (0.600, -1.269, -2.087)
H17: at (1.530, -3.078, -0.185)
C18: at (1.257, -2.098, 0.204)
F19: at (-0.686, 3.729, 1.970)
O20: at (-1.093, 2.237, 0.358)
H21: at (-0.718, -2.135, -0.621)

Bonds of each atom but hydrogen, with their lengths:
C1: N9 1.460, C16 1.518, C18 1.521, H21 1.090
C2: S3 1.652, N9 1.328, N11 1.403
S3: C2 1.652
F4: C5 1.320
C5: F4 1.320, F13 1.328, F19 1.322, O20 1.366
N9: C1 1.460, C2 1.328, H7 1.007
N11: C2 1.403, H15 1.012, O20 1.431
F13: C5 1.328
C16: C1 1.518, H6 1.088, H12 1.088, H14 1.092
C18: C1 1.521, H8 1.089, H10 1.091, H17 1.089
F19: C5 1.322
O20: C5 1.366, N11 1.431

Double bond: C2=S3

SMILES: CC(C)NC(=S)NOC(F)(F)F

Atoms in the order of the SMILES: C18, C1, C16, N9, C2, S3, N11, O20, C5, F13, F19, F4


H1: at (1.132, -0.692, 1.812)
H2: at (-0.015, -1.749, -0.522)
H3: at (2.055, -1.060, -0.491)
H4: at (-2.416, -1.385, -0.626)
C5: at (-0.428, -0.746, -0.566)
F6: at (-1.974, 1.578, 0.389)
Cl7: at (3.455, -0.352, 1.919)
C8: at (1.809, 0.025, 1.356)
C9: at (-1.745, -0.544, -0.608)
C10: at (-2.356, 0.814, -0.644)
F11: at (-3.692, 0.723, -0.591)
C12: at (1.768, -0.061, -0.154)
H13: at (2.441, 0.667, -0.597)
F14: at (-2.052, 1.494, -1.757)
H15: at (1.558, 1.026, 1.692)
O16: at (0.462, 0.263, -0.614)

Bonds of each atom but hydrogen, with their lengths:
C5: H2 1.086, C9 1.333, O16 1.346
F6: C10 1.340
Cl7: C8 1.780
C8: H1 1.086, Cl7 1.780, C12 1.513, H15 1.085
C9: H4 1.076, C5 1.333, C10 1.490
C10: F6 1.340, C9 1.490, F11 1.340, F14 1.339
F11: C10 1.340
C12: H3 1.093, C8 1.513, H13 1.086, O16 1.422
F14: C10 1.339
O16: C5 1.346, C12 1.422

Double bond: C5=C9

SMILES: FC(F)(F)/C=C\OCCCl

Atoms in the order of the SMILES: F6, C10, F11, F14, C9, C5, O16, C12, C8, Cl7


C1: at (-2.484, -1.476, -0.439)
H2: at (1.627, -0.607, 1.622)
C3: at (2.266, 2.139, -0.036)
C4: at (1.687, 1.065, 0.403)
H5: at (2.125, 3.124, 0.380)
C6: at (-0.138, -0.519, 0.389)
H7: at (-3.199, -0.667, -0.571)
C8: at (-1.200, -0.956, 0.019)
Br9: at (3.461, 2.099, -1.509)
C10: at (1.119, -0.034, 0.854)
H11: at (-2.371, -1.988, -1.393)
H12: at (-2.891, -2.182, 0.281)

Bonds of each atom but hydrogen, with their lengths:
C1: H7 1.088, C8 1.459, H11 1.089, H12 1.087
C3: C4 1.297, H5 1.078, Br9 1.897
C4: C3 1.297, C10 1.317
C6: C8 1.207, C10 1.425
C8: C1 1.459, C6 1.207
Br9: C3 1.897
C10: H2 1.085, C4 1.317, C6 1.425

Double bonds: C3=C4, C4=C10
Triple bond: C6#C8

SMILES: CC#CC=C=CBr

Atoms in the order of the SMILES: C1, C8, C6, C10, C4, C3, Br9


H1: at (-1.532, 1.499, -2.171)
C2: at (-0.582, 1.777, -1.705)
H3: at (0.873, -2.925, -0.097)
C4: at (0.637, -2.508, 2.786)
H5: at (0.046, -3.309, 2.345)
O6: at (0.484, 1.670, -2.627)
O7: at (-1.781, -1.462, 1.665)
C8: at (-0.702, 3.193, -1.163)
H9: at (2.516, -2.447, 0.366)
C10: at (1.516, -2.079, 0.140)
H11: at (0.359, 2.353, -3.294)
H12: at (-1.537, 3.279, -0.474)
Cl13: at (-0.998, 4.335, -2.505)
H14: at (0.723, 0.925, -0.160)
C15: at (-0.276, 0.842, -0.580)
C16: at (-1.155, -0.028, -0.078)
H17: at (-2.161, -0.107, -0.478)
P18: at (0.910, -1.141, 1.606)
H19: at (0.114, -2.131, 3.662)
H20: at (1.583, -1.424, -0.727)
H21: at (1.608, -2.891, 3.099)
C22: at (-0.866, -0.919, 1.070)
H23: at (0.221, 3.501, -0.680)

Bonds of each atom but hydrogen, with their lengths:
C2: H1 1.094, O6 1.413, C8 1.521, C15 1.494
C4: H5 1.089, P18 1.826, H19 1.088, H21 1.090
O6: C2 1.413, H11 0.963
O7: C22 1.219
C8: C2 1.521, H12 1.086, Cl13 1.787, H23 1.086
C10: H3 1.089, H9 1.089, P18 1.843, H20 1.089
Cl13: C8 1.787
C15: C2 1.494, H14 1.087, C16 1.335
C16: C15 1.335, H17 1.085, C22 1.482
P18: C4 1.826, C10 1.843, C22 1.868
C22: O7 1.219, C16 1.482, P18 1.868

Double bonds: O7=C22, C15=C16

SMILES: CP(C)C(=O)/C=C/[C@H](O)CCl

Atoms in the order of the SMILES: C4, P18, C10, C22, O7, C16, C15, C2, O6, C8, Cl13


H1: at (1.264, -1.015, 1.028)
C2: at (0.280, -0.791, 0.615)
C3: at (0.244, -1.295, -0.799)
H4: at (0.931, 2.592, 0.224)
C5: at (0.054, 1.018, 2.288)
H6: at (-0.089, 2.085, 2.469)
H7: at (-1.889, -1.511, -0.802)
H8: at (1.013, 0.728, 2.719)
C9: at (-1.049, -1.629, -1.480)
H10: at (1.132, 1.313, -0.978)
H11: at (-2.147, 0.534, 0.691)
O12: at (1.225, -1.902, -2.690)
C13: at (1.107, 1.524, 0.090)
H14: at (-1.016, -2.656, -1.844)
H15: at (-0.734, 0.477, 2.815)
H16: at (-1.542, 2.173, 0.460)
C17: at (-1.348, 1.123, 0.239)
H18: at (-1.398, 0.997, -0.842)
N19: at (1.381, -1.439, -1.367)
H20: at (2.136, -1.995, -2.975)
C21: at (0.017, 0.719, 0.791)
H22: at (-1.201, -0.993, -2.352)
H23: at (-0.461, -1.344, 1.200)
H24: at (2.090, 1.285, 0.498)

Bonds of each atom but hydrogen, with their lengths:
C2: H1 1.090, C3 1.502, C21 1.543, H23 1.094
C3: C2 1.502, C9 1.499, N19 1.279
C5: H6 1.092, H8 1.091, H15 1.091, C21 1.527
C9: C3 1.499, H7 1.086, H14 1.090, H22 1.090
O12: N19 1.410, H20 0.959
C13: H4 1.091, H10 1.089, C21 1.526, H24 1.091
C17: H11 1.091, H16 1.090, H18 1.089, C21 1.527
N19: C3 1.279, O12 1.410
C21: C2 1.543, C5 1.527, C13 1.526, C17 1.527

Double bond: C3=N19

SMILES: C/C(CC(C)(C)C)=N\O

Atoms in the order of the SMILES: C9, C3, C2, C21, C13, C5, C17, N19, O12


C1: at (-0.985, -0.581, -2.054)
H2: at (0.193, 1.572, 3.235)
C3: at (-1.654, -1.787, -1.460)
C4: at (-0.759, -0.492, -3.370)
H5: at (1.407, -0.310, 3.969)
H6: at (-2.494, -1.498, -0.827)
H7: at (-0.235, 0.346, -3.806)
C8: at (-0.247, 0.200, 0.201)
C9: at (1.096, -2.434, 1.894)
H10: at (-0.364, -0.813, 0.558)
H11: at (0.554, 3.290, 1.336)
H12: at (-0.968, -2.364, -0.839)
C13: at (-0.559, 0.496, -1.128)
H14: at (2.036, -0.808, 1.009)
H15: at (-0.752, 2.088, -2.557)
C16: at (1.244, -0.185, 2.907)
C17: at (1.893, -1.210, 2.012)
C18: at (-0.472, 1.827, -1.546)
C19: at (0.249, 2.511, 0.650)
C20: at (0.182, 1.188, 1.092)
H21: at (-2.020, -2.443, -2.247)
H22: at (-1.083, -1.277, -4.040)
H23: at (-0.031, 3.850, -1.000)
N24: at (0.436, -3.377, 1.785)
C25: at (-0.075, 2.824, -0.664)
C26: at (0.533, 0.867, 2.485)
H27: at (2.872, -1.481, 2.407)

Bonds of each atom but hydrogen, with their lengths:
C1: C3 1.502, C4 1.338, C13 1.483
C3: C1 1.502, H6 1.091, H12 1.090, H21 1.088
C4: C1 1.338, H7 1.080, H22 1.082
C8: H10 1.080, C13 1.397, C20 1.398
C9: C17 1.465, N24 1.156
C13: C1 1.483, C8 1.397, C18 1.398
C16: H5 1.082, C17 1.508, C26 1.338
C17: C9 1.465, H14 1.090, C16 1.508, H27 1.090
C18: C13 1.398, H15 1.081, C25 1.389
C19: H11 1.082, C20 1.396, C25 1.389
C20: C8 1.398, C19 1.396, C26 1.472
N24: C9 1.156
C25: C18 1.389, C19 1.389, H23 1.081
C26: H2 1.084, C16 1.338, C20 1.472

Double bonds: C1=C4, C16=C26
Triple bond: C9#N24
Aromatic bonds: C8:C13, C8:C20, C13:C18, C18:C25, C19:C20, C19:C25

SMILES: C=C(C)c1cccc(/C=C\CC#N)c1

Atoms in the order of the SMILES: C4, C1, C3, C13, C18, C25, C19, C20, C26, C16, C17, C9, N24, C8